Tautomeric equilibria, calculated (gas phase, 298.15 K, machine-learned potential, ±0.03 eV):

tautomer A	tautomer B	ΔH (A to B) (eV)	ΔG (A to B) (eV)	B at equilibrium (%)
NC(=O)c1cc(C(F)(F)F)ccn1	N=C(O)c1cc(C(F)(F)F)ccn1	0.512	0.536	<1
NC(=O)c1cc(Cc2ccccc2)ccn1	N=C(O)c1cc(Cc2ccccc2)ccn1	0.593	0.609	<1